Geometry and vibrations (computed, isolated molecules, Å, at the energy minimum):

**CSCNC(=O)CCN, C5H12N2OS**

21
CSCNC(=O)CCN
H -3.0298 -0.5121 -0.7404
S 0.7819 2.7648 -0.5507
H 2.7957 1.5264 -1.0174
H -0.9968 0.5686 0.6762
H -1.7073 -2.6214 -0.7617
N -0.0050 0.5772 0.8867
C -0.2493 -1.8192 0.5883
O 1.8573 -0.7260 0.9233
H -0.7138 -2.0859 1.5416
H 0.2081 2.4788 1.7067
H -2.9441 -1.2133 0.7220
C 0.7023 1.8221 0.9937
H 1.7096 1.6050 1.3391
H 0.4108 -2.6376 0.3105
H -0.8975 -1.1808 -1.3601
N -2.3958 -0.7462 0.0111
H 1.9708 2.1105 -2.4802
C 0.6466 -0.6117 0.8106
C -1.3331 -1.6365 -0.4698
H 1.3576 0.6831 -1.6260
C 1.8319 1.6542 -1.5033

Frequencies (harmonic, cm-1): 35, 68, 76, 86, 161, 173, 219, 242, 291, 318, 330, 420, 496, 590, 683, 713, 753, 775, 820, 851, 911, 949, 973, 977, 1016, 1048, 1099, 1118, 1163, 1261, 1283, 1304, 1322, 1333, 1363, 1380, 1426, 1461, 1471, 1473, 1485, 1518, 1586, 1658, 1737, 3017, 3040, 3049, 3076, 3078, 3124, 3138, 3144, 3151, 3477, 3505, 3591
Zero-point energy: 112.7 kcal/mol
Entropy at 298.15 K (vibrations below 60 cm^-1 counted as 60): 437.7 J/(mol K)
Rotational constants (GHz): 1.951, 0.824, 0.716

**C1CS[C@H]2C[C@@]23NCN[C@H]3SC1, C8H14N2S2**

26
C1CS[C@H]2C[C@@]23NCN[C@H]3SC1
H -1.8302 0.6754 0.8534
C -1.1501 2.1370 -0.6233
N 1.0445 0.9694 -1.0022
N 0.1673 -0.7569 -2.3783
C -0.9035 -0.3879 -1.4442
H 2.1433 -0.0059 -2.5309
H -2.1488 2.1839 -1.0335
C 0.8005 0.1071 2.3303
H 0.8589 1.0924 -3.0641
H 0.0395 -2.9434 1.0250
H -1.1307 -0.8844 2.4110
H 0.9190 -1.6244 0.3065
S -1.3900 -1.7436 -0.3401
C -0.0944 -1.1301 2.1802
C -0.0063 -1.8727 0.8305
H -1.8268 -0.1681 -1.9833
C -0.3691 0.8588 -0.7235
H 1.1195 0.2037 3.3676
H -0.5576 3.0378 -0.6846
C -0.9574 1.2583 0.5878
S 0.0439 1.7191 1.9667
H 0.5906 -1.6237 -2.0751
H 1.5652 0.4108 -0.3349
H 0.2284 -1.8399 2.9447
H 1.7083 -0.0169 1.7361
C 1.1359 0.3442 -2.3216

Frequencies (harmonic, cm-1): 82, 100, 140, 149, 204, 226, 244, 300, 318, 351, 376, 404, 429, 509, 597, 608, 672, 684, 702, 726, 779, 820, 846, 866, 872, 922, 942, 953, 983, 1000, 1010, 1021, 1060, 1062, 1070, 1094, 1124, 1151, 1161, 1232, 1234, 1245, 1254, 1265, 1298, 1315, 1326, 1334, 1368, 1370, 1395, 1430, 1441, 1459, 1483, 1486, 1492, 1519, 3031, 3036, 3043, 3051, 3060, 3092, 3094, 3098, 3132, 3137, 3146, 3239, 3497, 3536
Zero-point energy: 138.2 kcal/mol
Entropy at 298.15 K (vibrations below 60 cm^-1 counted as 60): 433.1 J/(mol K)
Rotational constants (GHz): 0.975, 0.739, 0.554